## Calculated bond lengths and angles (gas phase, atoms numbered as in the SMILES, hydrogens last)

### C=CC/C([SiH3])=N/O

| bond | length (Å) |
| --- | --- |
| C1=C2 | 1.332 |
| C2-C3 | 1.502 |
| C3-C4 | 1.508 |
| C4-Si5 | 1.889 |
| C4=N6 | 1.280 |
| N6-O7 | 1.408 |

| angle | value (degrees) |
| --- | --- |
| C1-C2-C3 | 124.3 |
| C2-C3-C4 | 110.3 |
| C3-C4-Si5 | 121.9 |
| C3-C4-N6 | 115.9 |
| Si5-C4-N6 | 122.2 |
| C4-N6-O7 | 110.3 |

### C#C[C@H](C=C)C[C@@H](Br)C=C

| bond | length (Å) |
| --- | --- |
| C1#C2 | 1.206 |
| C2-C3 | 1.463 |
| C3-C4 | 1.507 |
| C4=C5 | 1.330 |
| C3-C6 | 1.541 |
| C6-C7 | 1.520 |
| C7-Br8 | 1.966 |
| C7-C9 | 1.487 |
| C9=C10 | 1.332 |

| angle | value (degrees) |
| --- | --- |
| C1-C2-C3 | 178.5 |
| C2-C3-C4 | 113.1 |
| C2-C3-C6 | 110.8 |
| C4-C3-C6 | 109.6 |
| C3-C4-C5 | 125.9 |
| C3-C6-C7 | 112.1 |
| C6-C7-Br8 | 108.1 |
| C6-C7-C9 | 113.5 |
| Br8-C7-C9 | 108.4 |
| C7-C9-C10 | 123.2 |